Calculated deprotonation enthalpies (gas phase, 298.15 K, from a machine-learned potential, ±0.02 eV)

OCCC(Cl)Cl

ion formed: atom; deprotonation enthalpy (eV)
- [O-]CCC(Cl)Cl: O; 15.802

C#CC(F)COC

- [C-]#CC(F)COC: C; 15.976

C#CCC(C)F

- [C-]#CCC(C)F: C; 16.254

C#CCC(F)C(C)(C)C

- [C-]#CCC(F)C(C)(C)C: C; 16.227

C#CCC(F)CC(=C)C

- [C-]#CCC(F)CC(=C)C: C; 16.196

C#CCC(F)CC(C)C

- [C-]#CCC(F)CC(C)C: C; 16.235

C#CCCC(F)Br

- [C-]#CCCC(F)Br: C; 16.119

C#CCCC(F)CCl

- [C-]#CCCC(F)CCl: C; 16.093